Bond lengths and angles (calculated, gas phase, atoms numbered as in the SMILES, hydrogens last):

**O=C[C@H](/C=C/c1cccs1)c1cccs1**

bond: length (Å)
- O1=C2: 1.204
- C2-C3: 1.524
- C3-C4: 1.502
- C4=C5: 1.337
- C5-C6: 1.452
- C6:C7: 1.373
- C7:C8: 1.420
- C8:C9: 1.365
- C9:S10: 1.713
- C3-C11: 1.499
- C11:C12: 1.368
- C12:C13: 1.422
- C13:C14: 1.365
- C14:S15: 1.712
- S10:C6: 1.725
- S15:C11: 1.723

angle: value (degrees)
- O1-C2-C3: 124.6
- C2-C3-C4: 111.7
- C2-C3-C11: 109.5
- C4-C3-C11: 115.8
- C3-C4-C5: 124.5
- C4-C5-C6: 125.6
- C5-C6-C7: 126.1
- C5-C6-S10: 123.3
- C7-C6-S10: 110.6
- C6-C7-C8: 113.2
- C7-C8-C9: 112.2
- C8-C9-S10: 111.9
- C9-S10-C6: 92.2
- C3-C11-C12: 127.8

**O=C[C@H](/C=C\c1cccs1)c1cccs1**

bond: length (Å)
- O1=C2: 1.206
- C2-C3: 1.519
- C3-C4: 1.503
- C4=C5: 1.342
- C5-C6: 1.456
- C6:C7: 1.376
- C7:C8: 1.419
- C8:C9: 1.367
- C9:S10: 1.708
- C3-C11: 1.505
- C11:C12: 1.370
- C12:C13: 1.421
- C13:C14: 1.365
- C14:S15: 1.711
- S10:C6: 1.727
- S15:C11: 1.721

angle: value (degrees)
- O1-C2-C3: 124.0
- C2-C3-C4: 108.2
- C2-C3-C11: 108.4
- C4-C3-C11: 112.5
- C3-C4-C5: 125.9
- C4-C5-C6: 127.5
- C5-C6-C7: 130.8
- C5-C6-S10: 118.7
- C7-C6-S10: 110.5
- C6-C7-C8: 112.8
- C7-C8-C9: 112.7
- C8-C9-S10: 111.6
- C9-S10-C6: 92.4
- C3-C11-C12: 127.3

**CS(=O)(=O)N[C@H](S)C(=O)O**

bond: length (Å)
- C1-S2: 1.757
- S2=O3: 1.427
- S2=O4: 1.431
- S2-N5: 1.657
- N5-C6: 1.452
- C6-S7: 1.809
- C6-C8: 1.517
- C8=O9: 1.202
- C8-O10: 1.336

angle: value (degrees)
- C1-S2-O3: 108.3
- C1-S2-O4: 108.2
- C1-S2-N5: 103.4
- O3-S2-O4: 121.6
- O3-S2-N5: 106.9
- O4-S2-N5: 107.0
- S2-N5-C6: 117.8
- N5-C6-S7: 109.7
- N5-C6-C8: 111.0
- S7-C6-C8: 108.9
- C6-C8-O9: 124.9
- C6-C8-O10: 110.7
- O9-C8-O10: 124.4

**O=Cc1ccc([SiH3])cc1**

bond: length (Å)
- O1=C2: 1.209
- C2-C3: 1.479
- C3:C4: 1.395
- C4:C5: 1.386
- C5:C6: 1.404
- C6-Si7: 1.867
- C6:C8: 1.399
- C8:C9: 1.390
- C9:C3: 1.392

angle: value (degrees)
- O1-C2-C3: 124.3
- C2-C3-C4: 120.6
- C2-C3-C9: 119.4
- C4-C3-C9: 120.0
- C3-C4-C5: 119.6
- C4-C5-C6: 121.1
- C5-C6-Si7: 120.7
- C5-C6-C8: 118.4
- Si7-C6-C8: 120.9
- C6-C8-C9: 120.7
- C8-C9-C3: 120.0